Distorted molecules: calculated positions (bohr), relaxed positions (bohr), forces (hartree/bohr, ±0.00018) and work on the way back, half of force times distance (hartree); atoms in the order of the SMILES, hydrogens last

**N#CCC1=C[C@@H](C=O)C1**

16
positions, relaxed positions, forces, work
N 0.276 6.084 2.837 0.478 6.151 2.889 0.2115 0.2741 0.0314 0.0314
C -0.957 4.549 2.624 -0.802 4.392 2.698 -0.1965 -0.2655 -0.0189 0.0049
C -2.322 2.216 2.579 -2.363 2.120 2.430 0.0021 -0.0100 -0.0836 0.0067
C -1.104 0.212 0.918 -1.083 0.189 0.818 -0.1080 0.0666 -0.0081 -0.0015
C -1.782 -1.239 -1.042 -1.759 -1.106 -1.250 -0.0079 0.0196 -0.0013 0.0013
C 0.680 -2.573 -1.442 0.744 -2.497 -1.450 0.0132 0.1871 -0.0317 0.0077
C 2.279 -1.589 -3.812 2.287 -1.734 -3.701 -0.0626 -0.3611 -0.0174 0.0250
O 2.963 -3.088 -5.440 3.201 -3.186 -5.200 0.0023 0.0398 0.0136 0.0000
C 1.186 -0.724 0.764 1.499 -1.014 1.005 0.2444 -0.1312 0.1037 0.0698
H -4.154 2.477 1.805 -4.181 2.649 1.617 -0.0184 0.0107 -0.0138 0.0025
H -2.793 1.409 4.225 -2.713 1.367 4.317 -0.0010 -0.0214 0.0742 0.0038
H -3.291 -0.951 -2.154 -3.440 -1.151 -2.407 -0.0613 -0.0067 -0.0394 0.0102
H 0.495 -4.320 -1.460 0.689 -4.545 -1.286 -0.0019 -0.1646 0.0149 0.0196
H 2.343 -0.004 -3.499 2.539 0.332 -3.917 0.0388 0.3197 0.0224 0.0528
H 3.265 0.045 0.761 3.102 0.267 0.798 -0.0451 0.0099 -0.0028 0.0047
H 1.656 -2.157 2.732 1.804 -2.230 2.637 -0.0096 0.0329 -0.0431 0.0001

Sum of the work: 0.2390 hartree. Energy above the relaxed shape: 0.2292 hartree

**C/N=C(\C[Si](C)(C)C)C(C)=O**

28
positions, relaxed positions, forces, work
C -0.656 -5.284 -0.955 -0.656 -5.284 -0.955 -0.0744 -0.0675 -0.0479 0.0000
N 1.033 -4.762 0.795 1.243 -4.088 0.629 0.1203 0.1946 0.0269 0.0760
C 1.943 -1.842 0.081 1.943 -1.842 0.081 -0.0113 -0.0848 0.0398 0.0000
C 0.986 -0.178 -1.983 0.986 -0.178 -1.983 0.0006 -0.0192 0.0067 0.0000
Si -1.551 2.130 -0.943 -1.551 2.130 -0.943 -0.0043 0.0019 0.0030 0.0000
C -4.452 0.387 0.072 -4.452 0.387 0.072 0.0005 -0.0001 -0.0006 0.0000
C -2.286 4.165 -3.729 -2.286 4.165 -3.729 0.0013 -0.0006 -0.0003 0.0000
C -0.391 4.092 1.739 -0.391 4.092 1.739 0.0006 -0.0002 -0.0005 0.0000
C 4.012 -0.757 1.731 4.012 -0.757 1.731 -0.0109 -0.0164 -0.0026 0.0000
C 4.827 -2.255 3.998 4.827 -2.255 3.998 -0.0004 0.0005 0.0001 0.0000
O 4.960 1.260 1.184 4.960 1.260 1.184 0.0008 0.0039 -0.0018 0.0000
H 0.045 -5.518 -2.882 0.045 -5.518 -2.882 0.0030 0.0015 -0.0031 0.0000
H -1.090 -7.139 -0.193 -1.090 -7.139 -0.193 -0.0262 -0.0164 -0.0221 0.0000
H -2.395 -4.180 -1.046 -2.395 -4.180 -1.046 0.0006 0.0047 0.0019 0.0000
H 2.546 0.983 -2.670 2.546 0.983 -2.670 0.0014 -0.0006 0.0018 0.0000
H 0.248 -1.295 -3.549 0.248 -1.295 -3.549 -0.0017 -0.0005 -0.0015 0.0000
H -5.871 1.717 0.757 -5.871 1.717 0.757 0.0001 0.0002 -0.0001 0.0000
H -4.038 -0.926 1.606 -4.038 -0.926 1.606 0.0001 -0.0001 0.0002 0.0000
H -5.293 -0.679 -1.479 -5.293 -0.679 -1.479 0.0000 0.0000 0.0000 0.0000
H -3.767 5.525 -3.274 -3.767 5.525 -3.274 -0.0001 -0.0001 0.0004 0.0000
H -0.623 5.224 -4.329 -0.623 5.224 -4.329 -0.0001 0.0001 -0.0001 0.0000
H -2.933 3.041 -5.330 -2.933 3.041 -5.330 -0.0001 -0.0001 -0.0002 0.0000
H -1.787 5.537 2.209 -1.787 5.537 2.209 0.0000 -0.0001 -0.0003 0.0000
H 1.387 5.023 1.278 1.387 5.023 1.278 -0.0001 0.0001 0.0001 0.0000
H -0.075 2.957 3.430 -0.075 2.957 3.430 0.0001 -0.0003 0.0000 0.0000
H 6.345 -1.250 4.944 6.345 -1.250 4.944 0.0000 -0.0005 0.0003 0.0000
H 5.434 -4.132 3.425 5.434 -4.132 3.425 0.0003 -0.0002 -0.0003 0.0000
H 3.234 -2.522 5.272 3.234 -2.522 5.272 0.0000 0.0003 0.0001 0.0000

Sum of the work: 0.0760 hartree. Energy above the relaxed shape: 0.1055 hartree